Bond dissociation enthalpy by substituent, computed (gas phase, 298.15 K, from a machine-learned potential, ±2 kJ/mol)

substituent: molecule; product; bond dissociation enthalpy (kJ/mol)
dimethylamino: CN(C)c1ccc(CN)cc1; CN(C)c1c[c]c(CN)cc1 + [H]; 468
tert-butyl: CC(C)(C)c1ccc(CN)cc1; CC(C)(C)c1c[c]c(CN)cc1 + [H]; 469
isopropyl: CC(C)c1ccc(CN)cc1; CC(C)c1c[c]c(CN)cc1 + [H]; 469
amino: NCc1ccc(N)cc1; NCc1[c]cc(N)cc1 + [H]; 469
benzyl: NCc1ccc(Cc2ccccc2)cc1; NCc1[c]cc(Cc2ccccc2)cc1 + [H]; 469
cyclopropyl: NCc1ccc(C2CC2)cc1; NCc1[c]cc(C2CC2)cc1 + [H]; 469
ethyl: CCc1ccc(CN)cc1; CCc1c[c]c(CN)cc1 + [H]; 470
methylthio: CSc1ccc(CN)cc1; CSc1c[c]c(CN)cc1 + [H]; 470
methoxy: COc1ccc(CN)cc1; COc1c[c]c(CN)cc1 + [H]; 470
methyl: Cc1ccc(CN)cc1; Cc1c[c]c(CN)cc1 + [H]; 470
vinyl: C=Cc1ccc(CN)cc1; C=Cc1c[c]c(CN)cc1 + [H]; 470
aminomethyl: NCc1ccc(CN)cc1; NCc1[c]cc(CN)cc1 + [H]; 470
hydroxymethyl: NCc1ccc(CO)cc1; NCc1[c]cc(CO)cc1 + [H]; 470
4-methoxyphenyl: COc1ccc(-c2ccc(CN)cc2)cc1; COc1ccc(-c2c[c]c(CN)cc2)cc1 + [H]; 470
phenyl: NCc1ccc(-c2ccccc2)cc1; NCc1[c]cc(-c2ccccc2)cc1 + [H]; 470
H: NCc1ccccc1; NCc1[c]cccc1 + [H]; 470
acetamido: CC(=O)Nc1ccc(CN)cc1; CC(=O)Nc1c[c]c(CN)cc1 + [H]; 470
methylsulfinyl: CS(=O)c1ccc(CN)cc1; CS(=O)c1c[c]c(CN)cc1 + [H]; 470
acetyl: CC(=O)c1ccc(CN)cc1; CC(=O)c1c[c]c(CN)cc1 + [H]; 471
4-fluorophenyl: NCc1ccc(-c2ccc(F)cc2)cc1; NCc1[c]cc(-c2ccc(F)cc2)cc1 + [H]; 471
hydroxy: NCc1ccc(O)cc1; NCc1[c]cc(O)cc1 + [H]; 471
bromo: NCc1ccc(Br)cc1; NCc1[c]cc(Br)cc1 + [H]; 471
carbamoyl: NCc1ccc(C(N)=O)cc1; NCc1[c]cc(C(N)=O)cc1 + [H]; 471
chloro: NCc1ccc(Cl)cc1; NCc1[c]cc(Cl)cc1 + [H]; 471
ethynyl: C#Cc1ccc(CN)cc1; C#Cc1c[c]c(CN)cc1 + [H]; 472
4-nitrophenyl: NCc1ccc(-c2ccc([N+](=O)[O-])cc2)cc1; NCc1[c]cc(-c2ccc([N+](=O)[O-])cc2)cc1 + [H]; 472
mercapto: NCc1ccc(S)cc1; NCc1[c]cc(S)cc1 + [H]; 472
chloromethyl: NCc1ccc(CCl)cc1; NCc1[c]cc(CCl)cc1 + [H]; 472
acetoxy: CC(=O)Oc1ccc(CN)cc1; CC(=O)Oc1c[c]c(CN)cc1 + [H]; 472
4-(trifluoromethyl)phenyl: NCc1ccc(-c2ccc(C(F)(F)F)cc2)cc1; NCc1[c]cc(-c2ccc(C(F)(F)F)cc2)cc1 + [H]; 472
fluoro: NCc1ccc(F)cc1; NCc1[c]cc(F)cc1 + [H]; 472
methoxycarbonyl: COC(=O)c1ccc(CN)cc1; COC(=O)c1c[c]c(CN)cc1 + [H]; 472
carboxy: NCc1ccc(C(=O)O)cc1; NCc1[c]cc(C(=O)O)cc1 + [H]; 472
formyl: NCc1ccc(C=O)cc1; NCc1[c]cc(C=O)cc1 + [H]; 472
methylsulfonyl: CS(=O)(=O)c1ccc(CN)cc1; CS(=O)(=O)c1c[c]c(CN)cc1 + [H]; 473
trifluoromethyl: NCc1ccc(C(F)(F)F)cc1; NCc1[c]cc(C(F)(F)F)cc1 + [H]; 473
cyano: N#Cc1ccc(CN)cc1; N#Cc1c[c]c(CN)cc1 + [H]; 475
nitro: NCc1ccc([N+](=O)[O-])cc1; NCc1[c]cc([N+](=O)[O-])cc1 + [H]; 476

tert-butyl: C=CCOC(=O)C(O)C(C)(C)C; C=C[CH]OC(=O)C(O)C(C)(C)C + [H]; 350
ethyl: C=CCOC(=O)C(O)CC; C=C[CH]OC(=O)C(O)CC + [H]; 350
cyclopropyl: C=CCOC(=O)C(O)C1CC1; C=C[CH]OC(=O)C(O)C1CC1 + [H]; 350
phenyl: C=CCOC(=O)C(O)c1ccccc1; C=C[CH]OC(=O)C(O)c1ccccc1 + [H]; 351
methyl: C=CCOC(=O)C(C)O; C=C[CH]OC(=O)C(C)O + [H]; 351
acetyl: C=CCOC(=O)C(O)C(C)=O; C=C[CH]OC(=O)C(O)C(C)=O + [H]; 351
methoxycarbonyl: C=CCOC(=O)C(O)C(=O)OC; C=C[CH]OC(=O)C(O)C(=O)OC + [H]; 351
aminomethyl: C=CCOC(=O)C(O)CN; C=C[CH]OC(=O)C(O)CN + [H]; 351
H: C=CCOC(=O)CO; C=C[CH]OC(=O)CO + [H]; 351
isopropyl: C=CCOC(=O)C(O)C(C)C; C=C[CH]OC(=O)C(O)C(C)C + [H]; 351
methoxy: C=CCOC(=O)C(O)OC; C=C[CH]OC(=O)C(O)OC + [H]; 351
vinyl: C=CCOC(=O)C(O)C=C; C=C[CH]OC(=O)C(O)C=C + [H]; 351
formyl: C=CCOC(=O)C(O)C=O; C=C[CH]OC(=O)C(O)C=O + [H]; 351
hydroxymethyl: C=CCOC(=O)C(O)CO; C=C[CH]OC(=O)C(O)CO + [H]; 352
ethynyl: C#CC(O)C(=O)OCC=C; C#CC(O)C(=O)O[CH]C=C + [H]; 352
hydroxy: C=CCOC(=O)C(O)O; C=C[CH]OC(=O)C(O)O + [H]; 352
dimethylamino: C=CCOC(=O)C(O)N(C)C; C=C[CH]OC(=O)C(O)N(C)C + [H]; 352
chloro: C=CCOC(=O)C(O)Cl; C=C[CH]OC(=O)C(O)Cl + [H]; 353
methylthio: C=CCOC(=O)C(O)SC; C=C[CH]OC(=O)C(O)SC + [H]; 353
carbamoyl: C=CCOC(=O)C(O)C(N)=O; C=C[CH]OC(=O)C(O)C(N)=O + [H]; 353
acetamido: C=CCOC(=O)C(O)NC(C)=O; C=C[CH]OC(=O)C(O)NC(C)=O + [H]; 353
fluoro: C=CCOC(=O)C(O)F; C=C[CH]OC(=O)C(O)F + [H]; 353
bromo: C=CCOC(=O)C(O)Br; C=C[CH]OC(=O)C(O)Br + [H]; 353
acetoxy: C=CCOC(=O)C(O)OC(C)=O; C=C[CH]OC(=O)C(O)OC(C)=O + [H]; 353
trifluoromethyl: C=CCOC(=O)C(O)C(F)(F)F; C=C[CH]OC(=O)C(O)C(F)(F)F + [H]; 353
carboxy: C=CCOC(=O)C(O)C(=O)O; C=C[CH]OC(=O)C(O)C(=O)O + [H]; 354
cyano: C=CCOC(=O)C(O)C#N; C=C[CH]OC(=O)C(O)C#N + [H]; 355
methylsulfonyl: C=CCOC(=O)C(O)S(C)(=O)=O; C=C[CH]OC(=O)C(O)S(C)(=O)=O + [H]; 355
mercapto: C=CCOC(=O)C(O)S; C=C[CH]OC(=O)C(O)S + [H]; 355
nitro: C=CCOC(=O)C(O)[N+](=O)[O-]; C=C[CH]OC(=O)C(O)[N+](=O)[O-] + [H]; 355
amino: C=CCOC(=O)C(N)O; C=C[CH]OC(=O)C(N)O + [H]; 357
benzyl: C=CCOC(=O)C(O)Cc1ccccc1; C=C[CH]OC(=O)C(O)Cc1ccccc1 + [H]; 357

4-nitrophenyl: N=C(Cc1cccs1)c1ccc([N+](=O)[O-])cc1; N=[C]c1ccc([N+](=O)[O-])cc1 + [CH2]c1cccs1; 308
cyclobutyl: N=C(Cc1cccs1)C1CCC1; N=[C]C1CCC1 + [CH2]c1cccs1; 309
H: N=CCc1cccs1; [CH]=N + [CH2]c1cccs1; 310
vinyl: C=CC(=N)Cc1cccs1; C=C[C]=N + [CH2]c1cccs1; 310
amino: N=C(N)Cc1cccs1; N=[C]N + [CH2]c1cccs1; 316
carboxymethyl: N=C(CC(=O)O)Cc1cccs1; N=[C]CC(=O)O + [CH2]c1cccs1; 317
2-furyl: N=C(Cc1cccs1)c1ccco1; N=[C]c1ccco1 + [CH2]c1cccs1; 317
acetamido: CC(=O)NC(=N)Cc1cccs1; CC(=O)N[C]=N + [CH2]c1cccs1; 317
methoxy: COC(=N)Cc1cccs1; CO[C]=N + [CH2]c1cccs1; 335